# Reaction thermochemistry, computed (isolated molecules, 298.15 K, ±0.4 to 0.9 kcal/mol)

reaction	type	heat of reaction (kcal/mol)
C=CPC + Cl (hydrogen chloride) = CPCCCl	addition of hydrogen chloride to the C=C bond	-15.0
C=CPC + Br (hydrogen bromide) = CPC(C)Br	addition of hydrogen bromide to the C=C bond	-18.5
C=CPCC(N)=O + Br (hydrogen bromide) = CC(Br)PCC(N)=O	addition of hydrogen bromide to the C=C bond	-18.9
C=CPCC(N)=O + O (water) = NC(=O)CPCCO	addition of water to the C=C bond	-13.5
C=CPCCCO + O (water) = OCCCPCCO	addition of water to the C=C bond	-8.4
C=CPCCCO + Br (hydrogen bromide) = CC(Br)PCCCO	addition of hydrogen bromide to the C=C bond	-18.0
C=CPCOC(F)(F)F + O (water) = OCCPCOC(F)(F)F	addition of water to the C=C bond	-8.8
C=CPCOC(F)(F)F + C=CC=C (1,3-butadiene) = FC(F)(F)OCPC1CC=CCC1	Diels-Alder reaction with 1,3-butadiene	-39.7
C=CPCS + Cl (hydrogen chloride) = SCPCCCl	addition of hydrogen chloride to the C=C bond	-15.0
C=CPCS + C=CC=C (1,3-butadiene) = SCPC1CC=CCC1	Diels-Alder reaction with 1,3-butadiene	-38.7
CC#CCPc1ccc(C#N)cc1 + O[N+](=O)[O-] (nitric acid) = CC#CCPc1ccc(C#N)c([N+](=O)[O-])c1 + O (water)	nitration of the aromatic ring with nitric acid	-24.7
CC#CCPc1ccc(C#N)cc1 + ClCl (chlorine) = CC#CC(Cl)Pc1ccc(C#N)cc1 + Cl (hydrogen chloride)	chlorination of a saturated carbon	-25.2